Conformers (computed, isolated molecules, atoms numbered as in the SMILES, hydrogens last, ±0.004 eV)

CC(=O)ONc1ncc[nH]1

| conformer | shape | relative energy (eV) |
| --- | --- | --- |
| 1 | C1-C2-O4-N5 -173°; C2-O4-N5-C6 -88°; O4-N5-C6-N7 -105°; hydrogen bond N10-H···O3 2.14 Å | 0.000 |
| 2 | C1-C2-O4-N5 178°; C2-O4-N5-C6 123°; O4-N5-C6-N7 -98°; hydrogen bond N5-H···O3 1.99 Å | 0.080 |
| 3 | C1-C2-O4-N5 -180°; C2-O4-N5-C6 -121°; O4-N5-C6-N7 103°; hydrogen bond N5-H···O3 2.00 Å | 0.080 |
| 4 | C1-C2-O4-N5 4°; C2-O4-N5-C6 127°; O4-N5-C6-N7 152° | 0.244 |

C=C[C@@H]1CO[C@@H]([C@@H](C)[C@@H]2C[C@H]2Br)[C@@H]([N+](=O)[O-])C1

| conformer | shape | relative energy (eV) |
| --- | --- | --- |
| 1 | C1-C2-C3-C4 -117°; O5-C6-C7-C8 -176°; C6-C7-C9-C10 156°; C6-C13-N14-O15 89°; C2 on C3 equatorial; C7 on C6 equatorial; N14 on C13 axial | 0.000 |
| 2 | C1-C2-C3-C4 123°; O5-C6-C7-C8 -175°; C6-C7-C9-C10 157°; C6-C13-N14-O15 88°; C2 on C3 equatorial; C7 on C6 equatorial; N14 on C13 axial | 0.022 |
| 3 | C1-C2-C3-C4 2°; O5-C6-C7-C8 -175°; C6-C7-C9-C10 156°; C6-C13-N14-O15 -89°; C2 on C3 equatorial; C7 on C6 equatorial; N14 on C13 axial | 0.037 |
| 4 | C1-C2-C3-C4 -118°; O5-C6-C7-C8 53°; C6-C7-C9-C10 145°; C6-C13-N14-O15 -104°; C2 on C3 equatorial; C7 on C6 equatorial; N14 on C13 axial | 0.042 |
| 5 | C1-C2-C3-C4 1°; O5-C6-C7-C8 53°; C6-C7-C9-C10 144°; C6-C13-N14-O15 76°; C2 on C3 equatorial; C7 on C6 equatorial; N14 on C13 axial | 0.080 |

C=C[C@@H]1CO[C@@H]([C@@H](C)[C@H]2C[C@H]2Br)[C@@H]([N+](=O)[O-])C1

| conformer | shape | relative energy (eV) |
| --- | --- | --- |
| 1 | C1-C2-C3-C4 -120°; O5-C6-C7-C8 52°; C6-C7-C9-C10 73°; C6-C13-N14-O15 74°; C2 on C3 equatorial; C7 on C6 equatorial; N14 on C13 axial | 0.000 |
| 2 | C1-C2-C3-C4 124°; O5-C6-C7-C8 -175°; C6-C7-C9-C10 85°; C6-C13-N14-O15 80°; C2 on C3 equatorial; C7 on C6 equatorial; N14 on C13 axial | 0.001 |
| 3 | C1-C2-C3-C4 1°; O5-C6-C7-C8 -174°; C6-C7-C9-C10 86°; C6-C13-N14-O15 -93°; C2 on C3 equatorial; C7 on C6 equatorial; N14 on C13 axial | 0.018 |
| 4 | C1-C2-C3-C4 -117°; O5-C6-C7-C8 -65°; C6-C7-C9-C10 95°; C6-C13-N14-O15 57°; C2 on C3 equatorial; C7 on C6 equatorial; N14 on C13 axial | 0.022 |
| 5 | C1-C2-C3-C4 1°; O5-C6-C7-C8 -63°; C6-C7-C9-C10 95°; C6-C13-N14-O15 56°; C2 on C3 equatorial; C7 on C6 equatorial; N14 on C13 axial | 0.060 |

C=C[C@@H]1CO[C@@H]([C@H](C)[C@@H]2C[C@H]2Br)[C@@H]([N+](=O)[O-])C1

| conformer | shape | relative energy (eV) |
| --- | --- | --- |
| 1 | C1-C2-C3-C4 -117°; O5-C6-C7-C8 -56°; C6-C7-C9-C10 139°; C6-C13-N14-O15 -79°; C2 on C3 equatorial; C7 on C6 equatorial; N14 on C13 axial | 0.000 |
| 2 | C1-C2-C3-C4 123°; O5-C6-C7-C8 -59°; C6-C7-C9-C10 138°; C6-C13-N14-O15 -71°; C2 on C3 equatorial; C7 on C6 equatorial; N14 on C13 axial | 0.023 |
| 3 | C1-C2-C3-C4 -118°; O5-C6-C7-C8 43°; C6-C7-C9-C10 -82°; C6-C13-N14-O15 86°; C2 on C3 equatorial; C7 on C6 equatorial; N14 on C13 axial | 0.051 |
| 4 | C1-C2-C3-C4 122°; O5-C6-C7-C8 43°; C6-C7-C9-C10 -82°; C6-C13-N14-O15 86°; C2 on C3 equatorial; C7 on C6 equatorial; N14 on C13 axial | 0.069 |
| 5 | C1-C2-C3-C4 -117°; O5-C6-C7-C8 -174°; C6-C7-C9-C10 -72°; C6-C13-N14-O15 -107°; C2 on C3 equatorial; C7 on C6 equatorial; N14 on C13 axial | 0.081 |